## Calculated enthalpies of isomers (isolated molecules, 298.15 K, ±1.2 kJ/mol)

### C9H13NO3S

{"isomer": "CO/C(Cc1ccco1)=N/C[S@@](C)=O", "delta_h_relative_to_the_lowest_isomer_listed_kj_per_mol": 0}
{"isomer": "CO/C(Cc1ccco1)=N\\C[S@@](C)=O", "delta_h_relative_to_the_lowest_isomer_listed_kj_per_mol": 13}

### C13H19FN8O2

{"isomer": "CO/N=C\\[C@@H]1NC[C@@H](/N=N/c2nccnn2)[C@@H](NC(C)=O)C[C@H]1F", "delta_h_relative_to_the_lowest_isomer_listed_kj_per_mol": 0}
{"isomer": "CO/N=C/[C@@H]1NC[C@@H](/N=N/c2nccnn2)[C@H](NC(C)=O)C[C@H]1F", "delta_h_relative_to_the_lowest_isomer_listed_kj_per_mol": 5}
{"isomer": "CO/N=C/[C@@H]1NC[C@H](/N=N\\c2nccnn2)[C@@H](NC(C)=O)C[C@H]1F", "delta_h_relative_to_the_lowest_isomer_listed_kj_per_mol": 19}
{"isomer": "CO/N=C/[C@@H]1NC[C@@H](/N=N\\c2nccnn2)[C@H](NC(C)=O)C[C@@H]1F", "delta_h_relative_to_the_lowest_isomer_listed_kj_per_mol": 24}